**Computed tautomeric equilibria (isolated molecules, 298.15 K, machine-learned potential, ±0.016 eV)**

| tautomer A | tautomer B | ΔH (A to B) (eV) | ΔG (A to B) (eV) |
| --- | --- | --- | --- |
| CSC(O)=CS(C)=O | CSC(=O)CS(C)=O | -0.474 | -0.498 |
| CSC(O)=Cc1ccco1 | CSC(=O)Cc1ccco1 | -0.559 | -0.579 |
| C=C(O)SC | CSC(C)=O | -0.936 | -0.964 |
| CSC=C(O)C1CC1 | CSCC(=O)C1CC1 | -0.417 | -0.423 |
| CSCC(O)=C1CC1 | CSCC(=O)C1CC1 | -0.977 | -0.976 |
| CSCC(O)=CC#N | CSCC(=O)CC#N | -0.131 | -0.160 |
| CSC=C(O)CC#N | CSCC(=O)CC#N | -0.234 | -0.244 |
| C=C(O)OC(=O)CSC | CSCC(=O)OC(C)=O | -0.825 | -0.857 |
| CSC=C(O)OC(C)=O | CSCC(=O)OC(C)=O | -0.752 | -0.748 |
| C=C(O)OC(O)=CSC | CSCC(=O)OC(C)=O | -1.890 | -1.907 |
| CSC=C(O)P(C)C | CSCC(=O)P(C)C | -0.236 | -0.240 |
| CSC=C(O)c1cccs1 | CSCC(=O)c1cccs1 | -0.312 | -0.312 |
| CSCC(=N)O | CSCC(N)=O | -0.519 | -0.538 |
| CSC=C(N)O | CSCC(N)=O | -0.866 | -0.870 |
| C[Si](C)(C)C(O)=CC#N | C[Si](C)(C)C(=O)CC#N | -0.016 | -0.032 |
| C[Si](C)(C)C(O)=CC=O | C[Si](C)(C)C(=O)CC=O | 0.260 | 0.209 |
| C[Si](C)(C)C(=O)C=CO | C[Si](C)(C)C(=O)CC=O | 0.181 | 0.139 |
| C[Si](C)(C)C=C(O)F | C[Si](C)(C)CC(=O)F | -1.008 | -0.998 |